Deprotonation enthalpies of C=CC(N)C(=O)OCC (computed, isolated molecules, 298.15 K, ±2 kJ/mol):

ion formed	atom	deprotonation enthalpy (kJ/mol)
C=C[C-](N)C(=O)OCC	C	1483
C=CC([NH-])C(=O)OCC	N	1610